Computed positions (Å), relaxed molecules. Atoms in the order of the SMILES, hydrogens last

FC(F)(F)c1ccc(N2C=CNC=C2)cc1

Double bonds: C10=C11, C13=C14
Aromatic bonds: C5:C6, C5:C16, C6:C7, C7:C8, C8:C15, C15:C16

atom x y z
F1 3.865 3.112 -0.458
C2 3.339 2.314 -1.399
F3 4.328 1.486 -1.780
F4 3.053 3.083 -2.456
C5 2.145 1.571 -0.898
C6 0.986 1.473 -1.654
C7 -0.104 0.755 -1.188
C8 -0.059 0.116 0.062
N9 -1.148 -0.582 0.543
C10 -1.145 -1.254 1.785
C11 -1.920 -2.328 1.954
N12 -2.724 -2.792 0.898
C13 -3.126 -1.782 0.006
C14 -2.359 -0.704 -0.176
C15 1.130 0.202 0.808
C16 2.209 0.922 0.332
H17 0.928 1.956 -2.619
H18 -0.980 0.678 -1.812
H19 -0.569 -0.838 2.594
H20 -1.982 -2.844 2.898
H21 -3.451 -3.429 1.170
H22 -4.077 -1.895 -0.486
H23 -2.672 0.116 -0.800
H24 1.222 -0.309 1.754
H25 3.113 0.976 0.924

C[S@@](=O)CC(=O)[C@@H](O)S

Double bonds: S2=O3, C5=O6

C7 [C@@H]: H15, O8, S9 clockwise seen from C5

atom x y z
C1 0.143 1.167 -1.830
S2 1.417 0.815 -0.620
O3 1.029 1.532 0.634
C4 1.038 -0.939 -0.358
C5 -0.406 -1.201 0.028
O6 -1.162 -1.724 -0.754
C7 -0.859 -0.805 1.437
O8 0.200 -0.541 2.299
S9 -2.096 0.537 1.339
H10 0.340 0.575 -2.723
H11 -0.842 0.940 -1.426
H12 0.230 2.227 -2.055
H13 1.722 -1.254 0.429
H14 1.257 -1.455 -1.291
H15 -1.414 -1.657 1.827
H16 0.593 0.302 2.019
H17 -1.191 1.481 1.046

C[C@@H](O[N+](=O)[O-])c1ccncc1

Double bond: N4=O5
Aromatic bonds: C7:C8, C7:C12, C8:C9, C9:N10, N10:C11, C11:C12

C2 [C@@H]: H16, O3, C7 clockwise seen from C1

atom x y z
C1 1.475 -1.804 0.125
C2 0.191 -1.184 -0.389
O3 -0.845 -1.895 0.324
N4 -2.142 -1.653 -0.173
O5 -2.994 -2.144 0.506
O6 -2.238 -1.013 -1.190
C7 0.124 0.293 -0.115
C8 0.435 1.213 -1.107
C9 0.415 2.568 -0.796
N10 0.105 3.048 0.410
C11 -0.198 2.153 1.354
C12 -0.200 0.779 1.147
H13 1.489 -2.872 -0.077
H14 1.572 -1.640 1.196
H15 2.321 -1.335 -0.375
H16 0.071 -1.370 -1.456
H17 0.676 0.889 -2.110
H18 0.651 3.304 -1.554
H19 -0.451 2.556 2.326
H20 -0.459 0.107 1.953